## Effects of one substituent, computed (gas phase, 298.15 K, from a machine-learned potential, ±0.02 eV)

### Bond dissociation enthalpy

substituent,molecule,product,bond dissociation enthalpy (eV)
carbamoyl,N#CCc1ccc(C(N)=O)cc1,N#CCc1c[c]c(C(N)=O)cc1 + [H],4.780
tert-butyl,CC(C)(C)c1ccc(CC#N)cc1,CC(C)(C)c1[c]cc(CC#N)cc1 + [H],4.836
H,N#CCc1ccccc1,N#CCc1c[c]ccc1 + [H],4.869
4-nitrophenyl,N#CCc1ccc(-c2ccc([N+](=O)[O-])cc2)cc1,N#CCc1c[c]c(-c2ccc([N+](=O)[O-])cc2)cc1 + [H],4.895
trifluoromethyl,N#CCc1ccc(C(F)(F)F)cc1,N#CCc1c[c]c(C(F)(F)F)cc1 + [H],4.966
chloro,N#CCc1ccc(Cl)cc1,N#CCc1c[c]c(Cl)cc1 + [H],4.978
cyano,N#CCc1ccc(C#N)cc1,N#CCc1c[c]c(C#N)cc1 + [H],4.981
fluoro,N#CCc1ccc(F)cc1,N#CCc1c[c]c(F)cc1 + [H],5.011

substituent,molecule,product,bond dissociation enthalpy (eV)
benzyl,CS(=O)(=O)N1CCC(Cc2ccccc2)CC1,CS(=O)(=O)N1[CH]CC(Cc2ccccc2)CC1 + [H],4.099
cyano,CS(=O)(=O)N1CCC(C#N)CC1,CS(=O)(=O)N1[CH]CC(C#N)CC1 + [H],4.101
methoxycarbonyl,COC(=O)C1CCN(S(C)(=O)=O)CC1,COC(=O)C1C[CH]N(S(C)(=O)=O)CC1 + [H],4.103
trifluoromethyl,CS(=O)(=O)N1CCC(C(F)(F)F)CC1,CS(=O)(=O)N1[CH]CC(C(F)(F)F)CC1 + [H],4.106
methylsulfonyl,CS(=O)(=O)C1CCN(S(C)(=O)=O)CC1,CS(=O)(=O)C1C[CH]N(S(C)(=O)=O)CC1 + [H],4.117
ethynyl,C#CC1CCN(S(C)(=O)=O)CC1,C#CC1C[CH]N(S(C)(=O)=O)CC1 + [H],4.120
chloro,CS(=O)(=O)N1CCC(Cl)CC1,CS(=O)(=O)N1[CH]CC(Cl)CC1 + [H],4.132
fluoro,CS(=O)(=O)N1CCC(F)CC1,CS(=O)(=O)N1[CH]CC(F)CC1 + [H],4.145

### Proton affinity

substituent,molecule,product,proton affinity (eV)
mercapto,COC(O)CS,COC([OH2+])CS,8.282
hydroxy,COC(O)CO,COC([OH2+])CO,8.288
phenoxy,COC(O)COc1ccccc1,COC([OH2+])COc1ccccc1,8.405
fluoromethyl,COC(O)CCF,COC([OH2+])CCF,8.452
chloromethyl,COC(O)CCCl,COC([OH2+])CCCl,8.457
methylthio,COC(O)CSC,COC([OH2+])CSC,8.476
formyl,COC(O)CC=O,COC([OH2+])CC=O,8.483
2-hydroxyethyl,COC(O)CCCO,COC([OH2+])CCCO,9.108